**Conformers of O=C[C@]1(S(=O)(=O)c2nc[nH]n2)CCCc2ccccc2N1 (computed, gas phase, atoms numbered as in the SMILES, hydrogens last, ±0.4 kJ/mol)**

| conformer | shape | ΔE (kJ/mol) |
| --- | --- | --- |
| 1 | O1-C2-C3-S4 -131°; C2-C3-S4-O5 -175°; C3-S4-C7-N8 -55° | 0.0 |
| 2 | O1-C2-C3-S4 96°; C2-C3-S4-O5 -70°; C3-S4-C7-N8 -94° | 1.8 |
| 3 | O1-C2-C3-S4 100°; C2-C3-S4-O5 -162°; C3-S4-C7-N8 -79°; hydrogen bond N21-H···O6 2.21 Å | 5.9 |
| 4 | O1-C2-C3-S4 -113°; C2-C3-S4-O5 66°; C3-S4-C7-N8 72° | 6.9 |